Heats of reaction, computed (gas phase, 298.15 K, from a machine-learned potential, ±0.9 kcal/mol):

reaction: type, reaction enthalpy (kcal/mol), ΔG (kcal/mol)
NC(C(=O)OCC=O)[N+](=O)[O-] + C#N → N#CC(O)COC(=O)C(N)[N+](=O)[O-]: addition of hydrogen cyanide to the carbonyl group, -13.5, -2.2
NC(C(=O)OCC=O)[N+](=O)[O-] + 3 [H][H] → NC(N)C(=O)OCC=O + 2 O: reduction of the nitro group with hydrogen, -107.2, -103.8
NC(C(=O)OCC=O)[N+](=O)[O-] + NO → NC(C(=O)OCC=NO)[N+](=O)[O-] + O: oxime formation, -13.8, -12.2
NC(C(=O)OCC=O)[N+](=O)[O-] + CO → COC(O)COC(=O)C(N)[N+](=O)[O-]: addition of methanol to the carbonyl group, -12.8, 0.2
COC=C(c1ccco1)C1CC1 + C → COC=CC1CC1 + Cc1ccco1: exchange of groups with methane, 6.0, 4.2
COC=C(c1ccco1)C1CC1 + C=CC=C → COC1CC=CCC1(c1ccco1)C1CC1: Diels-Alder reaction with 1,3-butadiene, -35.4, -19.5
COC=C(c1ccco1)C1CC1 + O[N+](=O)[O-] → COC=C(c1occc1[N+](=O)[O-])C1CC1 + O: nitration of the aromatic ring with nitric acid, -26.8, -24.7
COC=C(c1ccco1)C1CC1 + C → CC1CC1 + COC=Cc1ccco1: exchange of groups with methane, 3.4, 1.9
CC(=O)OCC(O)(C#N)c1ccc(C)cc1 + O → CC(=O)O + Cc1ccc(C(O)(C#N)CO)cc1: hydrolysis of the C(=O)-O bond, 1.9, -0.1
CC(=O)OCC(O)(C#N)c1ccc(C)cc1 + ClCl → CC(=O)OC(Cl)C(O)(C#N)c1ccc(C)cc1 + Cl: chlorination of a saturated carbon, -27.1, -26.7
CC(=O)OCC(O)(C#N)c1ccc(C)cc1 + O[N+](=O)[O-] → CC(=O)OCC(O)(C#N)c1ccc(C)c([N+](=O)[O-])c1 + O: nitration of the aromatic ring with nitric acid, -27.8, -25.4
CC(=O)OCC(O)(C#N)c1ccc(C)cc1 + O → CC(=O)OCC(O)(C(N)=O)c1ccc(C)cc1: addition of water to the C≡N bond, -24.6, -12.6
CCN1CSCC2CCCC21NCC1CNc2[nH]nnc21 + OO → CCN1CS(=O)CC2CCCC21NCC1CNc2[nH]nnc21 + O: oxidation of the sulfur atom with hydrogen peroxide, -53.5, -51.6
CCN1CSCC2CCCC21NCC1CNc2[nH]nnc21 + ClCl → CC(Cl)N1CSCC2CCCC21NCC1CNc2[nH]nnc21 + Cl: chlorination of a saturated carbon, -32.2, -31.7
CCN1CSCC2CCCC21NCC1CNc2[nH]nnc21 + C → CC1CNc2[nH]nnc21 + CCN1CSCC2CCCC21NC: exchange of groups with methane, 8.1, 4.6
CCN1CSCC2CCCC21NCC1CNc2[nH]nnc21 + ClCl → CCN1CSCC2CCCC21NCC1(Cl)CNc2[nH]nnc21 + Cl: chlorination of a saturated carbon, -30.6, -30.1